A distorted molecule: calculated positions (Å), displacements from the relaxed shape (Å), forces (eV/Å, ±0.009) and work on the way back, half of force times distance (eV); atoms in the order of the SMILES, hydrogens last

C=C(C)c1ccc(Oc2ccccc2)s1

C1: at (-2.578, -2.455, -2.238); moved by (-0.122, -0.075, -0.063); force (17.710, 7.522, 11.250); work (1.717)
C2: at (-1.746, -1.288, -2.695); moved by (0.015, 0.058, -0.025); force (-2.273, -4.865, 3.591); work (0.203)
C3: at (-2.183, -0.789, -3.922); moved by (-0.077, -0.052, 0.077); force (7.160, -7.276, -3.524); work (0.222)
C4: at (-0.576, -0.600, -2.072); moved by (0.055, 0.148, -0.111); force (-8.603, -11.493, 4.417); work (1.332)
C5: at (0.105, 0.364, -2.346); moved by (-0.050, 0.070, 0.038); force (1.200, 6.632, -9.274); work (-0.026)
C6: at (0.990, 0.587, -1.458); moved by (-0.186, -0.068, 0.003); force (11.594, 7.446, 5.213); work (1.324)
C7: at (1.203, -0.163, -0.374); moved by (0.058, -0.035, -0.024); force (-4.884, -1.740, -2.001); work (0.087)
O8: at (1.850, -0.172, 0.734); moved by (-0.169, -0.077, 0.044); force (3.993, -4.029, -6.630); work (0.328)
C9: at (1.673, 0.487, 1.728); moved by (0.101, 0.069, -0.166); force (-4.576, 3.898, 11.517); work (1.053)
C10: at (0.182, 1.190, 2.158); moved by (-0.207, 0.058, 0.133); force (5.031, -2.827, -8.450); work (1.165)
C11: at (0.051, 1.700, 3.311); moved by (0.013, 0.074, 0.033); force (-3.204, 1.819, 5.432); work (-0.136)
C12: at (0.843, 1.300, 4.454); moved by (-0.012, -0.114, 0.074); force (3.114, 0.715, -0.429); work (0.075)
C13: at (2.187, 0.690, 4.282); moved by (0.147, -0.009, 0.055); force (-9.424, 1.198, -9.540); work (0.960)
C14: at (2.435, 0.081, 2.829); moved by (0.031, -0.117, -0.157); force (-6.251, 6.881, 4.234); work (0.832)
S15: at (-0.116, -1.263, -0.488); moved by (-0.001, 0.051, -0.080); force (-1.081, -1.516, -0.166); work (0.031)
H16: at (-2.270, -2.680, -1.101); moved by (-0.055, 0.147, 0.120); force (-1.486, -0.434, -2.899); work (0.165)
H17: at (-3.266, -2.592, -2.731); moved by (0.020, 0.208, -0.007); force (-12.675, -3.226, -8.376); work (0.433)
H18: at (-1.143, -0.899, -4.580); moved by (0.125, -0.086, 0.111); force (-2.387, 0.573, 0.808); work (0.129)
H19: at (-2.343, 0.099, -3.890); moved by (0.006, -0.221, 0.001); force (-2.331, 10.651, -0.038); work (1.184)
H20: at (-2.834, -1.360, -4.431); moved by (0.127, -0.114, 0.006); force (-2.561, -1.705, -1.434); work (0.070)
H21: at (0.092, 0.764, -3.386); moved by (0.085, -0.026, -0.056); force (-0.031, 0.309, 1.154); work (0.038)
H22: at (1.842, 1.434, -1.442); moved by (-0.057, -0.008, 0.162); force (-2.111, -1.353, -0.840); work (0.002)
H23: at (-0.373, 1.387, 1.218); moved by (-0.127, 0.086, 0.051); force (-0.040, 0.068, 1.093); work (-0.033)
H24: at (-0.955, 2.327, 3.457); moved by (-0.072, 0.146, 0.071); force (2.346, -1.381, 0.124); work (0.181)
H25: at (0.480, 1.787, 5.375); moved by (-0.094, -0.011, 0.026); force (0.767, -0.661, -0.175); work (0.035)
H26: at (2.729, 0.591, 5.040); moved by (0.044, 0.063, -0.038); force (4.750, -1.273, 5.865); work (0.047)
H27: at (3.254, -0.386, 2.846); moved by (-0.063, -0.025, 0.001); force (6.254, -3.932, -0.918); work (0.148)

Sum of the work: 11.565 eV. Energy above the relaxed shape: 11.664 eV